## Calculated enthalpies of isomers of C7H10O7 (gas phase, 298.15 K, machine-learned potential, ±3 kJ/mol)

isomer: enthalpy above the lowest of these (kJ/mol)
CC(=O)OCOC(=O)OCCC(=O)O: 0
COC(=O)COC(=O)OCOC(C)=O: 58
COC(=O)COC(=O)OCCC(=O)O: 24